# Vibrations (computed, gas phase, harmonic)

## N[C@@]12C[C@@H]1C[C@@](N)(F)[C@H]2CSc1ccccc1, C13H17FN2S

Harmonic vibrations (cm^-1): 20, 38, 40, 69, 122, 149, 182, 204, 253, 290, 300, 310, 321, 342, 390, 410, 414, 417, 431, 463, 479, 502, 534, 609, 623, 663, 705, 711, 731, 738, 762, 789, 817, 841, 859, 860, 862, 897, 919, 938, 964, 970, 991, 1005, 1009, 1017, 1040, 1045, 1061, 1093, 1094, 1107, 1121, 1131, 1173, 1191, 1198, 1218, 1249, 1254, 1261, 1282, 1301, 1305, 1314, 1346, 1353, 1382, 1407, 1420, 1460, 1473, 1485, 1495, 1514, 1622, 1631, 1659, 1659, 3051, 3058, 3063, 3119, 3121, 3127, 3180, 3187, 3195, 3202, 3203, 3210, 3231, 3498, 3504, 3594, 3595
Zero-point energy: 177.9 kcal/mol
Entropy at 298.15 K (vibrations below 60 cm^-1 counted as 60): 522.0 J/(mol K)
Rotational constants (GHz): 0.697, 0.287, 0.270

## O=C(/C=C(/O)Cc1ccccc1)CCl, C11H11ClO2

Harmonic vibrations (cm^-1): 15, 23, 42, 75, 88, 133, 172, 193, 251, 315, 375, 398, 412, 466, 478, 509, 531, 561, 628, 646, 678, 714, 759, 805, 829, 842, 864, 886, 936, 938, 959, 974, 993, 1007, 1019, 1051, 1100, 1139, 1167, 1176, 1201, 1215, 1223, 1234, 1282, 1321, 1337, 1351, 1370, 1462, 1464, 1481, 1490, 1533, 1632, 1649, 1657, 1732, 3071, 3085, 3162, 3169, 3173, 3177, 3184, 3193, 3201, 3208, 3800
Zero-point energy: 123.2 kcal/mol
Entropy at 298.15 K (vibrations below 60 cm^-1 counted as 60): 486.0 J/(mol K)
Rotational constants (GHz): 1.329, 0.285, 0.253

## CN(C/C=N\O)c1cnc2c(O)c(C(F)F)cnc2n1, C11H11F2N5O2

Harmonic vibrations (cm^-1): 13, 20, 45, 49, 83, 106, 111, 139, 168, 183, 192, 225, 240, 262, 286, 301, 335, 381, 420, 457, 463, 483, 506, 519, 556, 581, 586, 600, 629, 631, 694, 698, 720, 733, 778, 818, 840, 874, 906, 910, 919, 953, 969, 976, 1048, 1062, 1082, 1114, 1149, 1157, 1179, 1238, 1258, 1285, 1296, 1318, 1327, 1368, 1369, 1381, 1384, 1397, 1415, 1427, 1447, 1460, 1466, 1491, 1499, 1514, 1523, 1558, 1612, 1624, 1702, 1705, 3029, 3079, 3090, 3134, 3138, 3169, 3172, 3202, 3212, 3681, 3844
Zero-point energy: 144.3 kcal/mol
Entropy at 298.15 K (vibrations below 60 cm^-1 counted as 60): 569.6 J/(mol K)
Rotational constants (GHz): 0.858, 0.155, 0.141

## C=C[C@@H](O/C=C/[C@@H]1CO1)[S@@](C)=O, C8H12O3S

Harmonic vibrations (cm^-1): 41, 53, 66, 100, 113, 132, 177, 189, 202, 219, 242, 310, 327, 333, 420, 453, 507, 557, 653, 668, 692, 807, 818, 846, 895, 915, 952, 955, 968, 974, 984, 1008, 1028, 1070, 1102, 1112, 1127, 1165, 1177, 1223, 1253, 1283, 1310, 1314, 1329, 1351, 1362, 1432, 1450, 1457, 1465, 1524, 1687, 1710, 3031, 3051, 3112, 3129, 3155, 3162, 3163, 3187, 3194, 3213, 3227, 3250
Zero-point energy: 119.2 kcal/mol
Entropy at 298.15 K (vibrations below 60 cm^-1 counted as 60): 487.1 J/(mol K)
Rotational constants (GHz): 1.777, 0.366, 0.347